Calculated positions (Å) and forces (meV/Å, ±9), distorted molecules. Atoms in the order of the SMILES, hydrogens last

CC(=O)O[C@@H](CN)CC#N

Energy above the relaxed shape: 4587 meV

20
positions, forces
C -1.477 2.133 -1.787 2492 -333 -48
C -0.247 1.467 -1.174 5914 1879 -4290
O 0.999 1.706 -1.687 -6501 -1530 3324
O -0.533 0.637 -0.201 588 38 757
C 0.562 -0.015 0.508 3479 2206 -4965
C 0.104 -0.487 1.721 -5737 -851 5206
N -1.007 -1.576 1.549 -572 3575 -2997
C 1.164 -1.096 -0.475 -8487 2621 -5400
C 2.133 -1.757 0.007 15915 -8994 10080
N 3.152 -2.279 0.681 -8281 4112 -5601
H -1.187 2.852 -2.531 425 -62 -386
H -2.098 1.395 -2.219 -973 -631 -85
H -1.869 2.696 -1.008 -1527 664 1376
H 1.456 0.683 0.717 -1595 -467 -610
H 0.830 -1.061 2.226 1241 94 837
H -0.356 0.502 2.425 1638 -2824 -1891
H -1.875 -1.045 1.164 1949 -1308 733
H -1.318 -1.911 2.409 -201 -527 1887
H 1.553 -0.761 -1.520 -1227 380 1675
H 0.308 -1.919 -0.704 1460 1958 396

CC(=O)ON(F)C(=O)O

Energy above the relaxed shape: 5751 meV

13
positions, forces
C -1.726 -1.602 0.376 6970 -5665 11987
C -0.649 -0.727 1.089 -3661 -1293 -4203
O -0.474 -0.470 2.203 934 463 718
O 0.047 -0.180 -0.125 -11241 -14431 -2829
N 0.692 0.683 0.125 12316 15050 3413
F 1.967 0.123 0.528 1770 -336 278
C 0.955 1.648 -1.015 2282 -773 6011
O -0.084 1.998 -1.396 -1672 2012 -3665
O 2.203 2.257 -0.756 -2424 2577 -5891
H -2.044 -1.544 -0.471 -3876 2029 -9384
H -1.095 -2.672 0.245 -636 2479 -72
H -2.262 -2.147 1.165 -1066 1170 -362
H 2.181 3.060 -1.633 303 -3280 3999

Cc1ccc(N2C[C@@H]2C2CC2)cc1

Energy above the relaxed shape: 5614 meV

28
positions, forces
C 1.625 0.832 -4.313 -3135 4152 779
C 1.021 0.428 -2.938 3133 -7965 -9521
C 0.782 -0.966 -2.900 -1622 4008 7709
C 0.248 -1.379 -1.593 1558 -8019 -7262
C -0.119 -0.578 -0.714 -4168 8345 8358
N -0.939 -1.032 0.540 -16 6536 -5036
C -0.451 -1.980 1.262 6240 -5427 3674
C -0.270 -0.578 1.848 -7456 -3141 340
C -1.271 -0.036 2.937 -2028 -8028 -4159
C -1.351 1.300 3.218 386 2191 2413
C -0.661 0.253 4.207 2894 2049 -2840
C 0.004 0.921 -0.839 1554 -5502 -3700
C 0.608 1.239 -2.097 -3956 8018 8558
H 2.279 0.139 -4.732 996 -971 -618
H 0.764 1.155 -5.053 1473 -1230 1204
H 2.060 1.856 -4.158 419 -1064 -267
H 1.039 -1.538 -3.642 1267 -3369 -3714
H -0.068 -2.494 -1.366 984 2055 -794
H -1.037 -2.777 1.697 -575 240 224
H 0.618 -2.496 0.965 -2335 1241 460
H 0.604 -0.147 1.813 4617 2063 -539
H -2.328 -0.738 2.859 3014 2082 394
H -2.241 1.740 3.559 -1065 159 528
H -0.763 2.002 2.754 1524 1231 -1140
H 0.443 0.210 4.309 -911 238 -386
H -1.142 0.144 5.051 -2455 -763 4011
H -0.337 1.593 -0.144 -752 1357 1425
H 0.628 2.325 -2.286 415 -488 -101

CCC(=O)/C=C\CC#N

Energy above the relaxed shape: 2959 meV

18
positions, forces
C 2.789 -1.172 0.911 -5314 -1331 -234
C 1.854 0.090 0.880 2922 -1349 3748
C 0.565 -0.107 0.347 -6941 -2406 -5245
O 0.035 -1.174 -0.273 3528 3660 3222
C -0.416 1.102 0.211 4021 -2952 1428
C -1.546 1.008 -0.438 -272 5507 2765
C -2.183 0.040 -1.164 -3414 -5125 2468
C -3.462 0.297 -1.708 -8392 5454 -4082
N -4.501 0.843 -2.189 6933 -4106 3304
H 3.625 -0.956 1.446 2567 320 1097
H 2.197 -2.090 1.376 1241 2055 -607
H 2.864 -1.458 -0.101 1041 -446 -1087
H 2.349 0.932 0.430 71 356 -473
H 1.793 0.387 1.987 -447 -45 -1391
H -0.060 1.944 0.764 -483 808 35
H -2.081 1.939 -0.241 -414 -107 -607
H -1.584 -0.329 -1.855 2741 -1900 -3413
H -2.370 -0.927 -0.504 610 1606 -929

NC(=O)/C(O)=C\C(=O)CO

Energy above the relaxed shape: 2307 meV

17
positions, forces
N 0.476 2.237 -0.604 18 724 1858
C 0.362 2.117 0.714 609 4318 3187
O 0.520 3.312 1.761 -881 -6422 -5239
C 0.054 0.755 1.320 194 1247 580
O -0.017 0.867 2.642 -25 -174 -138
C -0.148 -0.467 0.768 23 -48 -309
C -0.130 -0.903 -0.614 -19 -61 121
O 0.083 -0.221 -1.614 41 217 -18
C -0.410 -2.377 -0.816 -16 -14 -39
O -0.359 -2.732 -2.164 -5 4 34
H 0.679 3.151 -0.967 25 116 -45
H 0.366 1.425 -1.208 -63 -365 -102
H 0.155 1.819 2.810 78 415 82
H -0.352 -1.251 1.487 1 43 43
H 0.322 -2.946 -0.236 12 -2 9
H -1.397 -2.593 -0.392 8 4 2
H -0.166 -1.917 -2.643 1 -1 -26

C#CC/C=C/CO[C@@H](C=C)B(O)O

Energy above the relaxed shape: 1332 meV

26
positions, forces
C -2.494 -1.841 -2.800 -3767 1545 -2020
C -1.530 -2.317 -2.322 1836 -973 1008
C -0.354 -2.764 -1.646 2919 -2196 -2138
C 0.326 -1.735 -0.878 884 876 159
C 0.648 -1.870 0.392 -503 1106 1184
C 1.256 -0.830 1.289 4452 -1018 -1770
O 1.530 0.412 0.684 1388 -752 -624
C 0.432 1.224 0.616 -1784 946 -3212
C 0.059 1.693 1.920 -3357 1942 1520
C -1.264 1.783 2.371 2415 327 167
B 0.687 2.435 -0.564 1536 -2112 1128
O 1.824 2.272 -1.349 -1909 1371 139
O -0.183 3.438 -0.731 -612 592 432
H -3.408 -1.474 -3.288 1162 -395 627
H 0.468 -3.225 -2.412 -1939 1221 1144
H -0.471 -3.625 -1.024 -795 -546 503
H 0.685 -0.876 -1.414 -165 478 -146
H 0.346 -2.718 0.954 -322 -914 214
H 0.773 -0.677 2.204 -991 -113 1401
H 2.364 -1.185 1.481 -2098 282 234
H -0.424 0.673 0.129 369 240 478
H 0.862 2.263 2.391 -291 -395 574
H -1.455 2.317 3.335 0 -608 -1066
H -2.109 1.352 1.813 583 126 354
H 2.310 1.498 -1.113 298 -748 469
H -0.831 3.521 0.000 691 -285 -761

CC(=O)CNC(=O)CC(C)C

Energy above the relaxed shape: 6509 meV

26
positions, forces
C -1.620 4.310 -1.256 12569 4854 -2261
C -0.620 3.196 -0.728 4389 745 2821
O 0.400 3.360 0.037 -2934 1482 -1661
C -0.684 1.765 -1.028 -12000 4281 -6255
N 0.052 0.878 -0.518 5060 -2458 3592
C -0.018 -0.401 -0.805 -3471 -3937 -2583
O -0.959 -0.851 -1.602 3492 1704 2823
C 0.994 -1.338 -0.151 1925 6082 -1354
C 0.508 -2.386 0.605 -2924 -4600 4332
C 1.574 -3.323 1.168 3110 -1808 -267
C -0.264 -1.886 1.840 1796 582 -5238
H -2.449 3.942 -1.250 -9929 -3338 865
H -1.405 4.362 -2.482 -205 58 3104
H -1.338 5.451 -0.798 -1183 -3670 -1121
H -0.922 1.631 -2.116 741 7 383
H -1.943 1.570 -0.797 2529 194 -12
H 0.673 1.310 0.135 946 -514 670
H 1.816 -0.639 0.257 -1235 -1182 379
H 1.496 -1.759 -0.922 1607 -1199 -2967
H -0.213 -3.029 -0.062 1233 1145 1212
H 2.393 -2.852 1.960 -2181 -673 -2186
H 1.149 -4.263 1.794 813 2095 -1926
H 2.219 -3.659 0.161 -1312 222 2905
H -0.963 -1.290 1.435 -3575 1611 -713
H -0.490 -2.562 2.485 -2372 -4555 3405
H 0.276 -1.255 2.381 3116 2873 2051

NC/C=C\CCl

Energy above the relaxed shape: 260 meV

14
positions, forces
N 0.494 -2.189 0.482 333 404 -776
C -0.317 -1.233 -0.331 -3270 -1766 5054
C -0.761 -0.051 0.541 552 -67 -974
C -0.420 1.223 0.320 -77 80 136
C 0.393 1.722 -0.821 -5 -8 15
Cl 1.990 2.311 -0.233 3 -3 -7
H 0.004 -2.542 1.294 -227 204 -158
H 1.308 -1.699 0.830 39 -50 55
H 0.167 -0.974 -1.167 1822 895 -2951
H -1.250 -1.802 -0.570 769 470 -260
H -1.357 -0.263 1.423 50 -217 -138
H -0.738 1.980 1.026 11 35 11
H 0.602 0.962 -1.564 3 21 -1
H -0.073 2.576 -1.302 -2 0 -6